**Calculated isomers (isolated molecules, 298.15 K)**

C7H14O4 (±0.2 kcal/mol):

{"isomer": "COC[C@@H](O)[C@H](O)CC(C)=O", "relative_enthalpy_kcal_per_mol": 0.4}
{"isomer": "COC[C@@H](O)[C@@H](O)CC(C)=O", "relative_enthalpy_kcal_per_mol": 0.0}

C5H8F3NO3 (±0.5 kcal/mol):

{"isomer": "COOCC(=O)NCC(F)(F)F", "relative_enthalpy_kcal_per_mol": 71.6}
{"isomer": "O=N[C@@H](CCCO)OC(F)(F)F", "relative_enthalpy_kcal_per_mol": 70.3}
{"isomer": "COCNC(=O)COC(F)(F)F", "relative_enthalpy_kcal_per_mol": 17.4}
{"isomer": "NC(=O)C[C@@H](CO)OC(F)(F)F", "relative_enthalpy_kcal_per_mol": 1.8}
{"isomer": "NC[C@@H](COC(F)(F)F)C(=O)O", "relative_enthalpy_kcal_per_mol": 0.5}
{"isomer": "NC[C@@H](CC(=O)O)OC(F)(F)F", "relative_enthalpy_kcal_per_mol": 0.0}

C4H7NO2S (±0.18 kcal/mol):

{"isomer": "C[S@@](=O)C/N=C\\C=O", "relative_enthalpy_kcal_per_mol": 3.6}
{"isomer": "C[S@@](=O)C/N=C/C=O", "relative_enthalpy_kcal_per_mol": 0.0}